# Computed conformers (gas phase, atoms numbered as in the SMILES, hydrogens last, ±0.4 kJ/mol)

## CC#CCC(=O)/N=C/CO

conformer: shape | energy above the lowest (kJ/mol)
- 1: C3-C4-C5-O6 -130°; C4-C5-N7-C8 -129°; N7-C8-C9-O10 1°; C8-C9-O10-H19 -4°; hydrogen bond O10-H···N7 2.07 Å | 0.00
- 2: C3-C4-C5-O6 -128°; C4-C5-N7-C8 -131°; N7-C8-C9-O10 0°; C8-C9-O10-H19 -3°; hydrogen bond O10-H···N7 2.07 Å | 0.00
- 3: C3-C4-C5-O6 135°; C4-C5-N7-C8 133°; N7-C8-C9-O10 -1°; C8-C9-O10-H19 3°; hydrogen bond O10-H···N7 2.07 Å | 0.04
- 4: C3-C4-C5-O6 2°; C4-C5-N7-C8 177°; N7-C8-C9-O10 0°; C8-C9-O10-H19 0°; hydrogen bond O10-H···N7 2.07 Å | 4.31
- 5: C3-C4-C5-O6 112°; C4-C5-N7-C8 -143°; N7-C8-C9-O10 0°; C8-C9-O10-H19 -1°; hydrogen bond O10-H···N7 2.06 Å | 4.41

## CC#CCC(=O)/N=C\CO

- 1: C3-C4-C5-O6 -120°; C4-C5-N7-C8 -120°; N7-C8-C9-O10 -83°; C8-C9-O10-H19 63°; hydrogen bond O10-H···O6 2.11 Å | 0.00
- 2: C3-C4-C5-O6 -112°; C4-C5-N7-C8 -119°; N7-C8-C9-O10 -83°; C8-C9-O10-H19 63°; hydrogen bond O10-H···O6 2.11 Å | 0.14
- 3: C3-C4-C5-O6 -115°; C4-C5-N7-C8 -103°; N7-C8-C9-O10 116°; C8-C9-O10-H19 -67° | 0.40
- 4: C3-C4-C5-O6 -13°; C4-C5-N7-C8 -130°; N7-C8-C9-O10 -83°; C8-C9-O10-H19 64°; hydrogen bond O10-H···O6 2.04 Å | 3.91
- 5: C3-C4-C5-O6 -12°; C4-C5-N7-C8 -129°; N7-C8-C9-O10 -83°; C8-C9-O10-H19 64°; hydrogen bond O10-H···O6 2.05 Å | 3.99

## COC(=O)/C(CBr)=N/O

- 1: C1-O2-C3-O4 0°; O2-C3-C5-C6 171°; C3-C5-C6-Br7 -91°; C5-N8-O9-H15 180° | 0.00
- 2: C1-O2-C3-O4 1°; O2-C3-C5-C6 9°; C3-C5-C6-Br7 84°; C5-N8-O9-H15 180° | 6.23
- 3: C1-O2-C3-O4 -166°; O2-C3-C5-C6 -139°; C3-C5-C6-Br7 86°; C5-N8-O9-H15 -179° | 29.66

## COC(=O)/C(CBr)=N\O

- 1: C1-O2-C3-O4 -1°; O2-C3-C5-C6 124°; C3-C5-C6-Br7 -67°; C5-N8-O9-H15 -178° | 0.00
- 2: C1-O2-C3-O4 -1°; O2-C3-C5-C6 -45°; C3-C5-C6-Br7 -61°; C5-N8-O9-H15 -180° | 3.37
- 3: C1-O2-C3-O4 -177°; O2-C3-C5-C6 -118°; C3-C5-C6-Br7 71°; C5-N8-O9-H15 177° | 19.45

## O=C(/C=C/Cl)Cc1ccc(Cl)cc1

- 1: O1-C2-C3-C4 -2°; O1-C2-C6-C7 -116°; C2-C6-C7-C8 -114° | 0.00
- 2: O1-C2-C3-C4 -5°; O1-C2-C6-C7 -111°; C2-C6-C7-C8 62° | 0.01
- 3: O1-C2-C3-C4 0°; O1-C2-C6-C7 112°; C2-C6-C7-C8 112° | 0.05
- 4: O1-C2-C3-C4 -176°; O1-C2-C6-C7 102°; C2-C6-C7-C8 132° | 1.33
- 5: O1-C2-C3-C4 -180°; O1-C2-C6-C7 0°; C2-C6-C7-C8 89° | 5.47

## C#C[C@]1(OC2CCCC2)NCC[C@H]2CC[C@@H]21

- 1: C2-C3-O4-C5 174°; C3-O4-C5-C6 -94°; C2 on C3 axial; O4 on C3 equatorial; C14 on C13 equatorial; C15 on C16 equatorial | 0.00
- 2: C2-C3-O4-C5 -61°; C3-O4-C5-C6 148°; C2 on C3 axial; O4 on C3 equatorial; C14 on C13 equatorial; C15 on C16 equatorial | 1.94
- 3: C2-C3-O4-C5 37°; C3-O4-C5-C6 -176°; C2 on C3 axial; O4 on C3 equatorial; C14 on C13 equatorial; C15 on C16 equatorial | 5.69
- 4: C2-C3-O4-C5 -63°; C3-O4-C5-C6 138° | 5.96
- 5: C2-C3-O4-C5 -64°; C3-O4-C5-C6 -99° | 7.63